# Acidities (calculated, gas phase, 298.15 K, machine-learned potential, ±0.02 eV)

## N#CCNc1nnns1

ion formed: atom; deprotonation enthalpy (eV)
N#CC[N-]c1nnns1: N; 14.062
N#C[CH-]Nc1nnns1: C; 14.908

## N#CCOC(=O)c1csnc1C(=O)NC(N)=O

N#CCOC(=O)c1csnc1C(=O)[N-]C(N)=O: N; 14.566
N#CCOC(=O)c1csnc1C(=O)NC([NH-])=O: N; 14.930
N#C[CH-]OC(=O)c1csnc1C(=O)NC(N)=O: C; 15.359

## N#CCOC1CNCC1F

N#C[CH-]OC1CNCC1F: C; 15.898
N#CCOC1C[N-]CC1F: N; 16.201